Conformers of C[Si](C)(C)[C@H](O)Cc1ccc(C(F)(F)F)cc1 (calculated, isolated molecules, atoms numbered as in the SMILES, hydrogens last, from a machine-learned potential, ±0.4 kJ/mol)

conformer,shape,relative energy (kJ/mol)
1,C1-Si2-C5-O6 -60°; Si2-C5-O6-H28 177°; Si2-C5-C7-C8 179°; C5-C7-C8-C9 -94°; C10-C11-C12-F13 -138°,0.00
2,C1-Si2-C5-O6 174°; Si2-C5-O6-H28 -59°; Si2-C5-C7-C8 63°; C5-C7-C8-C9 76°; C10-C11-C12-F13 121°,5.72
3,C1-Si2-C5-O6 72°; Si2-C5-O6-H28 54°; Si2-C5-C7-C8 -62°; C5-C7-C8-C9 -64°; C10-C11-C12-F13 154°,6.18
4,C1-Si2-C5-O6 68°; Si2-C5-O6-H28 67°; Si2-C5-C7-C8 -172°; C5-C7-C8-C9 -81°; C10-C11-C12-F13 -92°,7.59